Conformers of C#CC[C@@H](CCc1ccccc1)C(=O)O, calculated (isolated molecules, atoms numbered as in the SMILES, hydrogens last, ±0.4 kJ/mol):

conformer: shape | relative energy (kJ/mol)
- 1: C2-C3-C4-C5 64°; C3-C4-C5-C6 -173°; C4-C5-C6-C7 66°; C5-C6-C7-C8 74°; C3-C4-C13-O14 -56° | 0.00
- 2: C2-C3-C4-C5 -62°; C3-C4-C5-C6 -168°; C4-C5-C6-C7 59°; C5-C6-C7-C8 -106°; C3-C4-C13-O14 -119° | 0.07
- 3: C2-C3-C4-C5 -179°; C3-C4-C5-C6 -174°; C4-C5-C6-C7 65°; C5-C6-C7-C8 79°; C3-C4-C13-O14 133° | 0.13
- 4: C2-C3-C4-C5 65°; C3-C4-C5-C6 -176°; C4-C5-C6-C7 65°; C5-C6-C7-C8 78°; C3-C4-C13-O14 128° | 0.32
- 5: C2-C3-C4-C5 60°; C3-C4-C5-C6 76°; C4-C5-C6-C7 -67°; C5-C6-C7-C8 115°; C3-C4-C13-O14 -13° | 2.05